Electron affinities of radicals (computed, gas phase, 298.15 K, machine-learned potential, ±0.6 kcal/mol):

radical	anion	electron affinity (kcal/mol)
[CH2]S(=O)(=O)c1ccc(C(=O)OC)nn1	[CH2-]S(=O)(=O)c1ccc(C(=O)OC)nn1	64.1
[CH2]C(=O)NC1(S)CCOC(C)C1N	[CH2-]C(=O)NC1(S)CCOC(C)C1N	50.6
CC(=O)[N]C1(S)CCOC(C)C1N	CC(=O)[N-]C1(S)CCOC(C)C1N	75.2
CC(=O)NC1([S])CCOC(C)C1N	CC(=O)NC1([S-])CCOC(C)C1N	61.0